## Calculated conformers of N[C@@H]1CSC[C@H](Oc2ccn(C#Cc3nnno3)n2)C1 (gas phase, atoms numbered as in the SMILES, hydrogens last, machine-learned potential, ±0.4 kJ/mol)

conformer: shape | ΔE (kJ/mol)
1: H21-N1-C2-C3 61°; C5-C6-O7-C8 75°; C6-O7-C8-C9 -179°; N1 on C2 axial; O7 on C6 axial | 0.00
2: H21-N1-C2-C3 -62°; C5-C6-O7-C8 161°; C6-O7-C8-C9 174°; N1 on C2 axial; O7 on C6 axial | 1.33
3: H21-N1-C2-C3 62°; C5-C6-O7-C8 159°; C6-O7-C8-C9 179°; N1 on C2 axial; O7 on C6 axial | 3.79
4: H21-N1-C2-C3 57°; C5-C6-O7-C8 70°; C6-O7-C8-C9 -175° | 15.54
5: H21-N1-C2-C3 58°; C5-C6-O7-C8 165°; C6-O7-C8-C9 -12°; N1 on C2 axial; O7 on C6 axial | 16.69